Distorted molecules, calculated positions (Å), relaxed positions (Å), forces (eV/Å, ±0.009) and work on the way back, half of force times distance (eV). Atoms in the order of the SMILES, hydrogens last

COC(=O)[C@@H](C=O)/C=C/C(C)=O:

22
positions, relaxed positions, forces, work
C -3.275 1.042 2.047 -3.269 0.993 2.048 -0.351 -2.979 0.772 0.072
O -2.625 0.193 1.082 -2.647 0.158 1.058 -0.474 -0.513 -0.342 0.018
C -1.370 0.501 0.780 -1.385 0.494 0.764 0.130 0.507 0.029 -0.003
O -0.780 1.432 1.264 -0.788 1.408 1.266 0.145 -0.108 -0.048 0.001
C -0.827 -0.405 -0.311 -0.832 -0.418 -0.319 -1.206 -0.064 -0.210 0.004
C -1.597 -0.078 -1.627 -1.576 -0.107 -1.616 0.408 -0.546 1.560 0.021
O -1.012 0.266 -2.596 -1.026 0.255 -2.622 0.536 0.566 -1.468 0.012
C 0.622 -0.248 -0.485 0.644 -0.266 -0.469 2.029 -1.812 0.552 0.043
C 1.510 -1.295 -0.286 1.499 -1.276 -0.298 -1.527 2.421 -0.663 0.035
C 2.962 -1.158 -0.453 2.969 -1.155 -0.446 0.618 -0.344 0.415 0.003
C 3.544 0.186 -0.823 3.555 0.180 -0.825 1.280 -0.118 -0.478 0.008
O 3.680 -2.130 -0.240 3.669 -2.131 -0.260 -0.369 0.537 -0.230 0.004
H -2.715 0.949 2.967 -2.713 0.943 2.979 -0.038 0.237 0.300 0.001
H -3.271 2.011 1.707 -3.300 2.022 1.702 -0.235 2.174 -0.657 0.017
H -4.283 0.582 2.172 -4.270 0.596 2.172 0.796 0.685 -0.162 0.010
H -1.128 -1.431 -0.079 -1.104 -1.441 -0.046 0.137 0.030 0.123 0.004
H -2.673 -0.228 -1.609 -2.670 -0.232 -1.565 -0.483 -0.005 0.122 0.002
H 0.966 0.752 -0.717 0.997 0.721 -0.734 0.099 -0.129 -0.105 0.004
H 1.164 -2.266 -0.003 1.154 -2.269 -0.031 -0.195 -0.452 0.084 0.000
H 3.169 0.525 -1.802 3.164 0.506 -1.788 0.098 -0.115 0.401 0.004
H 3.305 0.946 -0.078 3.289 0.936 -0.086 -0.082 -0.087 -0.046 0.001
H 4.668 0.076 -0.879 4.635 0.085 -0.880 -1.316 0.118 0.049 0.022

Sum of the work: 0.285 eV. Energy above the relaxed shape: 0.285 eV

C=C[C@@](O)(C#N)CC(=C)C:

21
positions, relaxed positions, forces, work
C 0.694 -2.829 -1.470 0.734 -2.758 -1.635 -3.229 3.545 -8.300 0.746
C 0.866 -1.892 -0.641 1.002 -2.021 -0.562 2.517 -2.972 8.066 0.681
C 0.495 -0.459 -0.303 0.719 -0.551 -0.412 12.480 -6.104 -8.221 2.127
O 2.006 -0.106 -0.020 1.921 0.055 0.013 -3.675 4.103 1.876 0.517
C 0.395 -0.010 -1.619 0.298 0.028 -1.711 -5.779 4.588 -9.788 0.818
N -0.148 0.327 -2.724 -0.046 0.479 -2.719 4.141 -2.323 7.298 0.053
C -0.377 -0.229 0.601 -0.399 -0.351 0.640 -6.962 -6.636 7.913 0.636
C -0.431 1.084 0.914 -0.625 1.094 1.001 -4.587 7.327 3.313 0.626
C 0.077 1.682 2.039 0.067 1.654 2.001 0.390 -2.601 -0.977 0.053
C -1.650 1.825 0.266 -1.639 1.861 0.205 0.782 -1.402 -2.686 0.061
H 0.319 -2.288 -2.536 0.303 -2.329 -2.529 0.170 -1.725 2.160 0.042
H 0.965 -3.774 -1.728 0.951 -3.816 -1.640 1.125 -2.516 0.716 0.076
H 1.468 -2.498 0.271 1.449 -2.456 0.324 -1.455 2.494 -1.234 0.033
H 1.669 0.844 0.328 1.692 0.914 0.390 2.420 -2.311 -0.789 -0.078
H -1.287 -0.837 0.165 -1.312 -0.807 0.257 0.651 1.955 0.952 0.065
H -0.233 -0.912 1.614 -0.080 -0.911 1.519 0.314 1.437 -2.456 0.141
H 0.738 0.965 2.627 0.764 1.076 2.595 -0.662 1.723 -0.267 0.091
H -0.305 2.661 2.337 -0.070 2.694 2.262 0.739 -0.354 0.088 0.078
H -1.442 1.788 -0.908 -1.398 1.860 -0.857 -0.636 0.480 2.297 0.062
H -1.592 2.854 0.633 -1.706 2.891 0.548 -0.852 -0.227 -0.310 0.058
H -2.661 1.213 0.362 -2.622 1.398 0.309 2.112 1.522 0.348 0.173

Sum of the work: 7.059 eV. Energy above the relaxed shape: 7.142 eV

N#CCc1cc(-c2ccncc2)[nH]n1:

22
positions, relaxed positions, forces, work
N 1.991 -1.983 -3.912 2.059 -1.975 -3.946 1.331 1.878 -3.762 0.117
C 1.626 -2.475 -2.973 1.685 -2.479 -2.975 -0.813 -1.363 3.029 -0.024
C 1.188 -3.042 -1.735 1.184 -3.091 -1.745 -0.543 -2.967 0.494 0.071
C 0.823 -2.046 -0.727 0.759 -2.059 -0.743 -2.037 1.448 0.937 0.048
C 0.279 -0.728 -0.992 0.323 -0.741 -0.964 1.817 -2.817 2.854 0.098
C 0.062 -0.254 0.266 0.016 -0.256 0.292 -1.567 1.142 1.014 0.048
C -0.467 1.037 0.716 -0.489 1.041 0.731 0.883 0.235 -1.894 -0.023
C -1.171 1.209 1.865 -1.217 1.189 1.910 -2.536 -0.325 3.741 0.146
C -1.700 2.447 2.299 -1.665 2.453 2.272 3.720 -0.968 -6.460 0.149
N -1.488 3.513 1.473 -1.451 3.554 1.549 -2.646 0.438 4.956 0.148
C -0.818 3.378 0.425 -0.758 3.401 0.417 2.660 -0.480 -3.843 0.090
C -0.270 2.172 -0.067 -0.259 2.186 -0.030 -0.408 0.440 0.831 0.016
N 0.247 -1.267 1.142 0.271 -1.274 1.151 -0.135 1.493 1.421 0.000
N 0.730 -2.329 0.603 0.740 -2.376 0.547 1.350 -2.130 -2.843 0.136
H 1.971 -3.676 -1.281 1.961 -3.720 -1.313 -0.075 0.226 -0.484 0.003
H 0.363 -3.804 -1.993 0.346 -3.739 -2.005 0.872 1.292 0.546 0.031
H 0.212 -0.221 -1.863 0.232 -0.227 -1.905 -0.195 1.302 -2.500 0.047
H -1.504 0.365 2.521 -1.464 0.338 2.530 0.766 0.437 -0.757 0.006
H -2.203 2.597 3.129 -2.234 2.585 3.182 -2.364 0.506 3.785 0.134
H -0.600 4.304 -0.096 -0.588 4.301 -0.160 -0.092 -0.079 -0.394 0.012
H 0.289 2.163 -0.983 0.311 2.135 -0.946 0.172 -0.069 -0.190 -0.001
H 0.247 -1.243 2.157 0.239 -1.246 2.154 -0.160 0.360 -0.482 0.001

Sum of the work: 1.254 eV. Energy above the relaxed shape: 1.200 eV

NC(=O)CSCc1ccncc1:

22
positions, relaxed positions, forces, work
N -1.760 2.577 -1.598 -1.697 2.548 -1.681 2.967 -0.740 -5.839 0.347
C -1.712 1.602 -0.615 -1.871 1.642 -0.689 -3.762 3.603 -0.178 0.378
O -2.175 1.938 0.455 -2.162 1.951 0.452 0.913 -0.350 1.771 0.001
C -1.729 0.214 -1.005 -1.717 0.185 -1.094 1.488 -1.465 -3.408 0.182
S -0.270 -0.079 -2.148 -0.274 -0.157 -2.119 -1.261 -0.577 0.653 0.034
C 0.897 0.405 -0.914 1.026 0.358 -0.958 5.011 -0.927 -2.703 0.404
C 1.124 -0.518 0.214 1.085 -0.508 0.264 -1.090 -3.421 5.036 0.130
C 0.504 -0.394 1.516 0.479 -0.118 1.453 -2.906 12.009 -8.474 1.960
C 0.582 -0.967 2.621 0.538 -0.974 2.550 3.996 -6.691 0.863 -0.095
N 1.272 -2.105 2.688 1.151 -2.159 2.536 1.410 -3.828 -2.657 0.220
C 1.749 -2.641 1.420 1.731 -2.522 1.388 -7.837 15.280 3.240 0.928
C 1.754 -1.820 0.304 1.724 -1.745 0.240 -0.243 2.390 -2.588 0.176
H -1.310 2.238 -2.672 -1.273 2.264 -2.546 -1.617 1.223 4.333 0.259
H -1.654 3.614 -1.513 -1.735 3.521 -1.441 -0.222 -1.809 0.810 0.122
H -2.561 -0.140 -1.619 -2.580 -0.116 -1.689 -0.287 0.772 0.162 0.006
H -1.680 -0.428 -0.191 -1.696 -0.411 -0.185 0.343 -0.952 1.610 -0.006
H 0.792 1.453 -0.689 0.867 1.403 -0.691 0.010 0.222 0.523 -0.006
H 1.990 0.304 -1.634 1.950 0.289 -1.531 -2.854 0.572 2.091 0.160
H -0.072 0.826 1.640 -0.046 0.825 1.530 1.251 -3.643 -0.479 0.044
H 0.104 -0.798 3.432 0.068 -0.692 3.482 -2.898 2.036 5.173 0.289
H 2.209 -3.374 1.371 2.227 -3.484 1.392 7.366 -12.450 0.041 0.751
H 2.296 -1.986 -0.618 2.204 -2.102 -0.662 0.225 -1.255 0.020 0.062

Sum of the work: 6.349 eV. Energy above the relaxed shape: 6.539 eV